# Computed reaction energies (isolated molecules, 298.15 K, ±3 kJ/mol)

reaction	ΔH (kJ/mol)	Gibbs energy of reaction (kJ/mol)
CSc1cc(S)ccn1 + ClCl ⇌ CSc1nccc(S)c1Cl + Cl	-120	-116
CSc1cc(S)ccn1 + OO ⇌ CS(=O)c1cc(S)ccn1 + O	-206	-199
CSc1cc(S)ccn1 + O[N+](=O)[O-] ⇌ CSc1cc(S)c([N+](=O)[O-])cn1 + O	-110	-103
CSc1cc(S)ccn1 + ClCl ⇌ Sc1ccnc(SCCl)c1 + Cl	-109	-105
CSc1cc(S)ccn1 + O[N+](=O)[O-] ⇌ CSc1cc(S)cc([N+](=O)[O-])n1 + O	-121	-115
CSc1cc(S)ccn1 + ClCl ⇌ CSc1cc(S)cc(Cl)n1 + Cl	-128	-126
O=NOCCCCBr ⇌ C=CCCON=O + Br	73	25
O=NOCCCCBr + C ⇌ CBr + CCCCON=O	18	10
O=NOCCCCBr + ClCl ⇌ O=NOC(Cl)CCCBr + Cl	-130	-128
O=NOCCCCBr + O ⇌ OCCCCBr + O=NO	23	18
O=NOCCCCBr + N ⇌ NCCCCON=O + Br	24	26
O=NOCCCCBr + Cl ⇌ O=NOCCCCCl + Br	9	7
O=NOCCCCBr + ClCl ⇌ O=NOCCCC(Cl)Br + Cl	-110	-107
O=NOCCCCBr + C ⇌ CCCCBr + CON=O	25	11
Nc1cc(CO)[nH]n1 + O[N+](=O)[O-] ⇌ Nc1n[nH]c(CO)c1[N+](=O)[O-] + O	-143	-135
Nc1cc(CO)[nH]n1 + C ⇌ CO + Cc1cc(N)n[nH]1	19	9
Nc1cc(CO)[nH]n1 + ClCl ⇌ Nc1cc(C(O)Cl)[nH]n1 + Cl	-135	-131
Nc1cc(CO)[nH]n1 ⇌ Nc1cc(C=O)[nH]n1 + [H][H]	59	25
Nc1cc(CO)[nH]n1 + ClCl ⇌ Nc1n[nH]c(CO)c1Cl + Cl	-114	-113
CC(=O)OC1CNC1=O + O ⇌ CC(=O)O + O=C1NCC1O	9	3
CC(=O)OC1CNC1=O + ClCl ⇌ CC(=O)OC1(Cl)CNC1=O + Cl	-116	-111
CC(=O)OC1CNC1=O + ClCl ⇌ CC(=O)OC1C(=O)NC1Cl + Cl	-127	-124
CC(=O)OC1CNC1=O + C ⇌ CC + O=COC1CNC1=O	44	43
COCC#CCC(C)=O + CO ⇌ COCC#CCC(C)(O)OC	-42	16
COCC#CCC(C)=O + C ⇌ CC=O + CCC#CCOC	35	26
COCC#CCC(C)=O + [H][H] ⇌ COCC=CCC(C)=O	-172	-134
COCC#CCC(C)=O + NO ⇌ COCC#CCC(C)=NO + O	-46	-39
COCC#CCC(C)=O + ClCl ⇌ CC(=O)CC#CCOCCl + Cl	-136	-132
COCC#CCC(C)=O + C ⇌ C#CCOC + CCC(C)=O	21	13
COCC#CCC(C)=O + [H][H] ⇌ COCC#CCC(C)O	-68	-29
COCC#CCC(C)=O + C#N ⇌ COCC#CCC(C)(O)C#N	-54	-4
C=Cc1cc(O)ccn1 + O ⇌ CC(O)c1cc(O)ccn1	-49	-1
C=Cc1cc(O)ccn1 + O[N+](=O)[O-] ⇌ C=Cc1cc(O)c([N+](=O)[O-])cn1 + O	-137	-129
C=Cc1cc(O)ccn1 + ClCl ⇌ C=Cc1cc(O)c(Cl)cn1 + Cl	-125	-122
C=Cc1cc(O)ccn1 + Cl ⇌ Oc1ccnc(CCCl)c1	-57	-13
C=Cc1cc(O)ccn1 + [H][H] ⇌ CCc1cc(O)ccn1	-119	-84
C=Cc1cc(O)ccn1 + C=CC=C ⇌ Oc1ccnc(C2CC=CCC2)c1	-159	-98
C=Cc1cc(O)ccn1 + ClCl ⇌ C=Cc1cc(O)cc(Cl)n1 + Cl	-130	-128